**Enthalpies of homolysis, computed (gas phase, 298.15 K, some bonds left out, from a machine-learned potential, ±2 kJ/mol)**

OB(O)CCc1ccc(Cl)cc1:

| bond | radicals formed | enthalpy of homolysis (kJ/mol) |
| --- | --- | --- |
| B-O | [OH] (hydroxyl radical) + O[B]CCc1ccc(Cl)cc1 | 624.0 |
| C-H | OB(O)CCc1c[c]c(Cl)cc1 + [H] (hydrogen atom) | 478.8 |
| O-H | [O]B(O)CCc1ccc(Cl)cc1 + [H] (hydrogen atom) | 477.1 |
| C-H | OB(O)CCc1[c]cc(Cl)cc1 + [H] (hydrogen atom) | 471.4 |
| C-B | O[B]O + [CH2]Cc1ccc(Cl)cc1 | 433.4 |
| C-C | [CH2]CB(O)O + Clc1cc[c]cc1 | 427.2 |
| C-Cl | OB(O)CCc1cc[c]cc1 + [Cl] (chlorine atom) | 405.9 |
| C-H | OB(O)[CH]Cc1ccc(Cl)cc1 + [H] (hydrogen atom) | 396.3 |
| C-H | OB(O)C[CH]c1ccc(Cl)cc1 + [H] (hydrogen atom) | 357.8 |
| C-C | [CH2]B(O)O + [CH2]c1ccc(Cl)cc1 | 303.6 |

CC(C)OC(=O)CS(C)=O:

| bond | radicals formed | enthalpy of homolysis (kJ/mol) |
| --- | --- | --- |
| C-H | [CH2]C(C)OC(=O)CS(C)=O + [H] (hydrogen atom) | 431.4 |
| C-H | [CH2]S(=O)CC(=O)OC(C)C + [H] (hydrogen atom) | 428.5 |
| C-O | CC(C)[O] + CS(=O)C[C]=O | 427.5 |
| C-H | C[C](C)OC(=O)CS(C)=O + [H] (hydrogen atom) | 415.6 |
| C-H | CC(C)OC(=O)[CH]S(C)=O + [H] (hydrogen atom) | 398.8 |
| C-O | C[CH]C (isopropyl radical) + CS(=O)CC([O])=O | 390.5 |
| C-C | CC(C)O[C]=O + [CH2]S(C)=O | 381.7 |
| C-C | [CH3] (methyl radical) + C[CH]OC(=O)CS(C)=O | 378.2 |
| C-S | CC(C)OC(=O)C[S]=O + [CH3] (methyl radical) | 233.0 |
| C-S | [CH2]C(=O)OC(C)C + C[S]=O | 204.8 |

CC(=O)c1cccc(C(=O)OCCN)c1:

| bond | radicals formed | enthalpy of homolysis (kJ/mol) |
| --- | --- | --- |
| C-H | CC(=O)c1cc[c]c(C(=O)OCCN)c1 + [H] (hydrogen atom) | 475.0 |
| C-H | CC(=O)c1[c]c(C(=O)OCCN)ccc1 + [H] (hydrogen atom) | 472.5 |
| C-H | CC(=O)c1c[c]cc(C(=O)OCCN)c1 + [H] (hydrogen atom) | 472.4 |
| C-H | CC(=O)c1[c]ccc(C(=O)OCCN)c1 + [H] (hydrogen atom) | 468.6 |
| C-C | CC(=O)c1c[c]ccc1 + NCCO[C]=O | 449.0 |
| N-H | CC(=O)c1cccc(C(=O)OCC[NH])c1 + [H] (hydrogen atom) | 421.2 |
| C-O | CC(=O)c1cccc([C]=O)c1 + NCC[O] | 420.8 |
| C-H | CC(=O)c1cccc(C(=O)O[CH]CN)c1 + [H] (hydrogen atom) | 410.0 |
| C-C | C[C]=O (acetyl radical) + NCCOC(=O)c1c[c]ccc1 | 409.8 |
| C-H | [CH2]C(=O)c1cccc(C(=O)OCCN)c1 + [H] (hydrogen atom) | 403.2 |
| C-O | CC(=O)c1cccc(C([O])=O)c1 + [CH2]CN | 379.9 |
| C-H | CC(=O)c1cccc(C(=O)OC[CH]N)c1 + [H] (hydrogen atom) | 371.4 |
| C-N | [CH2]COC(=O)c1cccc(C(C)=O)c1 + [NH2] (amino radical) | 363.5 |
| C-C | [CH3] (methyl radical) + NCCOC(=O)c1cccc([C]=O)c1 | 356.9 |
| C-C | [CH2]OC(=O)c1cccc(C(C)=O)c1 + [CH2]N | 345.9 |

COc1ccc(CC(=O)Br)cc1:

| bond | radicals formed | enthalpy of homolysis (kJ/mol) |
| --- | --- | --- |
| C-H | COc1c[c]c(CC(=O)Br)cc1 + [H] (hydrogen atom) | 472.6 |
| C-H | COc1[c]cc(CC(=O)Br)cc1 + [H] (hydrogen atom) | 472.1 |
| C-O | C[O] (methoxy radical) + O=C(Br)Cc1cc[c]cc1 | 428.0 |
| C-C | COc1cc[c]cc1 + [CH2]C(=O)Br | 414.7 |
| C-H | [CH2]Oc1ccc(CC(=O)Br)cc1 + [H] (hydrogen atom) | 409.3 |
| C-H | COc1ccc([CH]C(=O)Br)cc1 + [H] (hydrogen atom) | 340.4 |
| C-Br | COc1ccc(C[C]=O)cc1 + [Br] (bromine atom) | 291.7 |
| C-O | [CH3] (methyl radical) + [O]c1ccc(CC(=O)Br)cc1 | 274.8 |

CSCOC(F)(F)F:

| bond | radicals formed | enthalpy of homolysis (kJ/mol) |
| --- | --- | --- |
| C-F | CSCO[C](F)F + [F] (fluorine atom) | 536.0 |
| C-O | CSC[O] + F[C](F)F | 423.6 |
| C-H | [CH2]SCOC(F)(F)F + [H] (hydrogen atom) | 400.5 |
| C-H | CS[CH]OC(F)(F)F + [H] (hydrogen atom) | 396.3 |
| C-O | [CH2]SC + [O]C(F)(F)F | 375.1 |
| C-S | [CH3] (methyl radical) + FC(F)(F)OC[S] | 313.0 |
| C-S | C[S] + [CH2]OC(F)(F)F | 303.3 |

C=C(C)C(O)C=CCc1ccccc1:

| bond | radicals formed | enthalpy of homolysis (kJ/mol) |
| --- | --- | --- |
| C-H | C=C(C)C(O)C=CCc1cc[c]cc1 + [H] (hydrogen atom) | 472.1 |
| C-H | C=C(C)C(O)C=CCc1[c]cccc1 + [H] (hydrogen atom) | 471.0 |
| C-H | C=C(C)C(O)C=CCc1c[c]ccc1 + [H] (hydrogen atom) | 470.6 |
| C-H | [CH]=C(C)C(O)C=CCc1ccccc1 + [H] (hydrogen atom) | 468.2 |
| C-H | C=C(C)C(O)[C]=CCc1ccccc1 + [H] (hydrogen atom) | 461.9 |
| C-H | C=C(C)C(O)C=[C]Cc1ccccc1 + [H] (hydrogen atom) | 456.2 |
| O-H | C=C(C)C([O])C=CCc1ccccc1 + [H] (hydrogen atom) | 446.8 |
| C-C | C=[C]C(O)C=CCc1ccccc1 + [CH3] (methyl radical) | 422.6 |
| C-C | [CH]=CC(O)C(=C)C + [CH2]c1ccccc1 (benzyl radical) | 375.7 |
| C-H | [CH2]C(=C)C(O)C=CCc1ccccc1 + [H] (hydrogen atom) | 373.1 |
| C-C | [CH2]C=CC(O)C(=C)C + [c]1ccccc1 (phenyl radical) | 370.8 |
| C-C | C=C(C)[CH]O + [CH]=CCc1ccccc1 | 353.4 |
| C-C | C=[C]C + O[CH]C=CCc1ccccc1 | 339.1 |
| C-H | C=C(C)C(O)C=C[CH]c1ccccc1 + [H] (hydrogen atom) | 329.4 |
| C-H | C=C(C)[C](O)C=CCc1ccccc1 + [H] (hydrogen atom) | 309.6 |
| C-O | C=C(C)[CH]C=CCc1ccccc1 + [OH] (hydroxyl radical) | 309.4 |

C#CC(O)CC(=O)CCC=C:

| bond | radicals formed | enthalpy of homolysis (kJ/mol) |
| --- | --- | --- |
| C-H | [C]#CC(O)CC(=O)CCC=C + [H] (hydrogen atom) | 555.8 |
| C-C | [C]#C + C=CCCC(=O)C[CH]O | 492.7 |
| C-H | [CH]=CCCC(=O)CC(O)C#C + [H] (hydrogen atom) | 464.7 |
| O-H | C#CC([O])CC(=O)CCC=C + [H] (hydrogen atom) | 454.3 |
| C-H | C#CC(O)CC(=O)CC[C]=C + [H] (hydrogen atom) | 451.4 |
| C-C | C#CC(O)CC(=O)C[CH2] + [CH]=C (vinyl radical) | 419.8 |
| C-H | C#CC(O)[CH]C(=O)CCC=C + [H] (hydrogen atom) | 398.4 |
| C-H | C#CC(O)CC(=O)[CH]CC=C + [H] (hydrogen atom) | 384.5 |
| C-C | C#CC([CH2])O + C=CCC[C]=O | 362.2 |
| C-C | C#CC(O)C[C]=O + [CH2]CC=C | 358.7 |
| C-H | C#CC(O)CC(=O)C[CH]C=C + [H] (hydrogen atom) | 358.1 |
| C-O | C#C[CH]CC(=O)CCC=C + [OH] (hydroxyl radical) | 351.8 |
| C-H | C#C[C](O)CC(=O)CCC=C + [H] (hydrogen atom) | 348.7 |
| C-C | C#C[CH]O + [CH2]C(=O)CCC=C | 295.8 |
| C-C | C#CC(O)CC([CH2])=O + [CH2]C=C (allyl radical) | 291.1 |